Electron affinities of radicals (calculated, gas phase, 298.15 K, from a machine-learned potential, ±2 kJ/mol)

| radical | anion | electron affinity (kJ/mol) |
| --- | --- | --- |
| CC(C[O])c1nnsn1 | CC(C[O-])c1nnsn1 | 230 |